## Calculated proton affinities (gas phase, 298.15 K, ±2 kJ/mol)

### NC(=O)CC(=S)c1ccccc1

ion formed,atom,proton affinity (kJ/mol)
NC(=[OH+])CC(=S)c1ccccc1,O,902

### NC(=O)CC=S

ion formed,atom,proton affinity (kJ/mol)
NC(=[OH+])CC=S,O,882

### NC(=S)CCO

ion formed,atom,proton affinity (kJ/mol)
NC(=[SH+])CCO,S,904

### NC(=S)COc1ccccc1

ion formed,atom,proton affinity (kJ/mol)
NC(=[SH+])COc1ccccc1,S,882